## Reaction energies, computed (gas phase, 298.15 K, ±3 kJ/mol)

{"reaction": "C=C(C)C1=CCCC1Oc1ccccc1 + ClCl → C=C(C)C1=CCC(Cl)C1Oc1ccccc1 + Cl", "type": "chlorination of a saturated carbon", "reaction_enthalpy_kj_per_mol": -127, "gibbs_energy_of_reaction_kj_per_mol": -124, "log10_k": 21.8}
{"reaction": "O=CC1CCNC1 + C#N → N#CC(O)C1CCNC1", "type": "addition of hydrogen cyanide to the carbonyl group", "reaction_enthalpy_kj_per_mol": -72, "gibbs_energy_of_reaction_kj_per_mol": -21, "log10_k": 3.7}
{"reaction": "NCCNC(=O)OCc1ccccc1 + C → CCN + CNC(=O)OCc1ccccc1", "type": "exchange of groups with methane", "reaction_enthalpy_kj_per_mol": 26, "gibbs_energy_of_reaction_kj_per_mol": 12, "log10_k": -2.1}